# Isomers of C6H9NO4, computed (gas phase, 298.15 K, from a machine-learned potential, ±0.9 kJ/mol)

isomer: ΔH relative to the lowest isomer listed (kJ/mol)
NC(=O)[C@H]1C[C@@H](C(=O)O)CO1: 0
NC(=O)[C@H]1C[C@H](C(=O)O)CO1: 1